# Bond dissociation enthalpies, calculated (gas phase, 298.15 K, machine-learned potential, ±0.019 eV)

## SC=CCS

bond: radicals formed, bond dissociation enthalpy (eV)
- C-H: SC=[C]CS + [H], 4.694
- C-H: S[C]=CCS + [H], 4.545
- C-C: [CH]=CS + [CH2]S, 4.120
- S-H: [S]CC=CS + [H], 3.783
- C-S: [SH] + [CH]=CCS, 3.765
- C-H: S[CH]C=CS + [H], 3.500
- S-H: [S]C=CCS + [H], 3.439
- C-S: [CH2]C=CS + [SH], 2.499

## SCC=CC1CO1

- C-H: SC[C]=CC1CO1 + [H], 4.765
- C-H: SCC=[C]C1CO1 + [H], 4.737
- C-C: [CH]=CCS + [CH]1CO1, 4.672
- C-H: SCC=CC1[CH]O1 + [H], 4.506
- C-C: [CH2]S + [CH]=CC1CO1, 4.149
- C-H: SCC=C[C]1CO1 + [H], 4.009
- S-H: [S]CC=CC1CO1 + [H], 3.798
- C-H: S[CH]C=CC1CO1 + [H], 3.546
- C-S: [SH] + [CH2]C=CC1CO1, 2.557

## C#CC=CC[SiH3]

- C-C: [C]#C + [CH]=CC[SiH3], 6.064
- C-H: [C]#CC=CC[SiH3] + [H], 5.590
- C-H: C#CC=[C]C[SiH3] + [H], 4.760
- C-H: C#C[C]=CC[SiH3] + [H], 4.466
- C-C: [CH]=CC#C + [CH2][SiH3], 4.453
- Si-H: C#CC=CC[SiH2] + [H], 3.988
- C-H: C#CC=C[CH][SiH3] + [H], 3.579
- C-Si: C#CC=C[CH2] + [SiH3], 3.004

## C#CCC=CC[SiH3]

- C-H: [C]#CCC=CC[SiH3] + [H], 5.783
- C-H: C#CC[C]=CC[SiH3] + [H], 4.768
- C-C: [C]#C + [CH2]C=CC[SiH3], 4.742
- C-H: C#CCC=[C]C[SiH3] + [H], 4.679
- C-C: [CH]=CCC#C + [CH2][SiH3], 4.336
- Si-H: C#CCC=CC[SiH2] + [H], 3.997
- C-C: C#C[CH2] + [CH]=CC[SiH3], 3.899
- C-H: C#CCC=C[CH][SiH3] + [H], 3.732
- C-H: C#C[CH]C=CC[SiH3] + [H], 3.381
- C-Si: C#CCC=C[CH2] + [SiH3], 3.142

## C=CCC=CC[SiH3]

- C-H: [CH]=CCC=CC[SiH3] + [H], 4.823
- C-H: C=CC[C]=CC[SiH3] + [H], 4.721
- C-H: C=[C]CC=CC[SiH3] + [H], 4.676
- C-H: C=CCC=[C]C[SiH3] + [H], 4.653
- C-C: [CH]=CCC=C + [CH2][SiH3], 4.304
- Si-H: C=CCC=CC[SiH2] + [H], 3.994
- C-C: [CH2]C=C + [CH]=CC[SiH3], 3.748
- C-H: C=CCC=C[CH][SiH3] + [H], 3.716
- C-C: [CH]=C + [CH2]C=CC[SiH3], 3.683
- C-H: C=C[CH]C=CC[SiH3] + [H], 3.331
- C-Si: [CH2]C=CCC=C + [SiH3], 3.130

## CN(C)C=CC[SiH3]

- C-H: CN(C)C=[C]C[SiH3] + [H], 4.686
- C-H: CN(C)[C]=CC[SiH3] + [H], 4.563
- C-C: [CH]=CN(C)C + [CH2][SiH3], 4.292
- C-N: C[N]C + [CH]=CC[SiH3], 4.113
- Si-H: CN(C)C=CC[SiH2] + [H], 3.973
- C-H: [CH2]N(C)C=CC[SiH3] + [H], 3.937
- C-H: CN(C)C=C[CH][SiH3] + [H], 3.526
- C-Si: [CH2]C=CN(C)C + [SiH3], 3.030
- C-N: [CH3] + C[N]C=CC[SiH3], 2.801

## COCC=CC[SiH3]

- C-H: COC[C]=CC[SiH3] + [H], 4.758
- C-H: COCC=[C]C[SiH3] + [H], 4.654
- C-C: [CH]=CCOC + [CH2][SiH3], 4.313
- C-C: [CH2]OC + [CH]=CC[SiH3], 4.231
- C-H: [CH2]OCC=CC[SiH3] + [H], 4.184
- Si-H: COCC=CC[SiH2] + [H], 3.992
- C-H: COCC=C[CH][SiH3] + [H], 3.736
- C-O: [CH3] + [O]CC=CC[SiH3], 3.638
- C-H: CO[CH]C=CC[SiH3] + [H], 3.492
- C-Si: [CH2]C=CCOC + [SiH3], 3.142
- C-O: C[O] + [CH2]C=CC[SiH3], 3.026

## CP(C)C=CC[SiH3]

- C-H: CP(C)C=[C]C[SiH3] + [H], 4.582
- C-H: CP(C)[C]=CC[SiH3] + [H], 4.429
- C-C: [CH]=CP(C)C + [CH2][SiH3], 4.262
- C-H: [CH2]P(C)C=CC[SiH3] + [H], 4.234
- Si-H: CP(C)C=CC[SiH2] + [H], 3.993
- C-P: C[P]C + [CH]=CC[SiH3], 3.701
- C-H: CP(C)C=C[CH][SiH3] + [H], 3.695
- C-Si: [CH2]C=CP(C)C + [SiH3], 3.137
- C-P: [CH3] + C[P]C=CC[SiH3], 3.015